# Enthalpies of homolysis of CC(C)(C)C1(CCCc2cnccn2)CCCNCC1, computed (isolated molecules, 298.15 K, machine-learned potential, ±0.03 eV)

| bond | radicals formed | enthalpy of homolysis (eV) |
| --- | --- | --- |
| C-C | C[C](C)C + c1cnc(CCC[C]2CCCNCC2)cn1 | 3.109 |
| C-C | CC(C)(C)[C]1CCCNCC1 + [CH2]CCc1cnccn1 | 3.344 |
| C-C | [CH2]CC1(C(C)(C)C)CCCNCC1 + [CH2]c1cnccn1 | 3.385 |
| C-C | [CH3] + C[C](C)C1(CCCc2cnccn2)CCCNCC1 | 3.511 |
| C-C | [CH2]C1(C(C)(C)C)CCCNCC1 + [CH2]Cc1cnccn1 | 3.755 |
| C-H | CC(C)(C)C1(CC[CH]c2cnccn2)CCCNCC1 + [H] | 3.849 |
| C-H | CC(C)(C)C1(CCCc2cnccn2)C[CH]NCCC1 + [H] | 3.958 |
| C-H | CC(C)(C)C1(CCCc2cnccn2)CC[CH]NCC1 + [H] | 3.994 |
| C-H | CC(C)(C)C1(CCCc2cnccn2)[CH]CNCCC1 + [H] | 4.093 |
| N-H | CC(C)(C)C1(CCCc2cnccn2)CCC[N]CC1 + [H] | 4.103 |
| C-H | CC(C)(C)C1([CH]CCc2cnccn2)CCCNCC1 + [H] | 4.135 |
| C-H | CC(C)(C)C1(C[CH]Cc2cnccn2)CCCNCC1 + [H] | 4.189 |
| C-H | CC(C)(C)C1(CCCc2cnccn2)C[CH]CNCC1 + [H] | 4.191 |
| C-H | CC(C)(C)C1(CCCc2cnccn2)[CH]CCNCC1 + [H] | 4.193 |
| C-H | [CH2]C(C)(C)C1(CCCc2cnccn2)CCCNCC1 + [H] | 4.368 |
| C-C | [CH2]CCC1(C(C)(C)C)CCCNCC1 + [c]1cnccn1 | 4.369 |
| C-H | CC(C)(C)C1(CCCc2[c]nccn2)CCCNCC1 + [H] | 4.631 |
| C-H | CC(C)(C)C1(CCCc2cnc[c]n2)CCCNCC1 + [H] | 4.635 |
| C-H | CC(C)(C)C1(CCCc2cn[c]cn2)CCCNCC1 + [H] | 4.667 |